# Molecules in contact, computed (isolated molecules, best geometry found, against the relaxed molecules far apart, ±0.4 kJ/mol)

pair	interaction energy (kJ/mol)	closest contact
C=C(N)[C@@H]1CO1 with ethylene, C=C	-2.6	O···H 2.60 Å
C=C(O)CCl with methane, C	-4.4	H···H 2.31 Å
CC(C)[C@@H]1CS1 with hydrogen sulfide, S	-16.0	S···H 2.60 Å
CC(=O)CP with dimethyl ether, COC	-17.9	H···H 2.60 Å
C/C=C/CN with dimethyl sulfide, CSC	-19.6	H···H 2.47 Å
N#C[C@@H](O)C[SiH3] with fluoroform, FC(F)F	-21.7	H···F 2.18 Å
NNC(N)=S with formaldehyde, C=O	-24.3	H···O 1.97 Å
N#C[C@@H]1CS1 with tetrahydrofuran, C1CCOC1	-25.4	H···O 2.64 Å
O=C(Br)CCCl with aniline, Nc1ccccc1	-32.8	H···N 2.57 Å
dimethyl sulfone, CS(C)(=O)=O with nitromethane, C[N+](=O)[O-]	-37.3	O···H 2.31 Å
CC(C)[C@@H](O)S with OC=O	-45.9	H···O 1.85 Å
acetic acid, CC(=O)O with acetamide, CC(N)=O	-68.7	H···O 1.65 Å

19
C=C(N)[C@@H]1CO1 and C=C, interaction energy -2.6 kJ/mol
C 1.712 -2.060 0.519
C 0.785 -1.105 0.657
N 0.951 0.071 1.386
C -0.593 -1.264 0.127
C -0.857 -1.853 -1.179
O -0.930 -0.434 -1.002
H 1.473 -2.984 0.019
H 2.707 -1.942 0.926
H 1.909 0.280 1.615
H 0.485 0.872 0.985
H -1.377 -1.295 0.876
H -0.024 -2.190 -1.781
H -1.809 -2.335 -1.359
C -1.288 2.644 0.073
C -0.186 2.771 -0.665
H -1.595 3.414 0.768
H -1.910 1.765 -0.012
H 0.107 1.995 -1.357
H 0.441 3.649 -0.595

15
C=C(O)CCl and C, interaction energy -4.4 kJ/mol
C 0.662 0.276 -1.423
C -0.084 1.020 -0.604
O -0.167 0.858 0.742
C -0.912 2.163 -1.070
Cl -2.659 1.817 -0.885
H 0.654 0.469 -2.483
H 1.283 -0.528 -1.053
H 0.296 0.054 0.993
H -0.711 3.049 -0.475
H -0.733 2.364 -2.120
C 0.473 -2.304 1.674
H 1.393 -1.766 1.898
H -0.363 -1.840 2.190
H 0.289 -2.302 0.603
H 0.578 -3.329 2.015

19
CC(C)[C@@H]1CS1 and S, interaction energy -16.0 kJ/mol
C -1.189 1.611 -0.782
C 0.149 1.159 -0.215
C 0.362 1.699 1.197
C 0.245 -0.346 -0.192
C 1.562 -1.007 -0.260
S 0.560 -1.209 -1.764
H -1.329 1.234 -1.794
H -1.251 2.699 -0.808
H -2.009 1.243 -0.163
H 0.949 1.526 -0.863
H 0.331 2.788 1.201
H 1.323 1.383 1.601
H -0.421 1.338 1.866
H -0.500 -0.848 0.418
H 1.715 -1.911 0.314
H 2.431 -0.376 -0.385
S -0.631 -3.982 0.611
H -0.359 -3.288 -0.509
H -1.937 -3.712 0.526